Calculated conformers (isolated molecules, atoms numbered as in the SMILES, hydrogens last, from a machine-learned potential, ±0.4 kJ/mol)

FC/C=N/CBr:

conformer	shape	energy above the lowest (kJ/mol)
1	F1-C2-C3-N4 142°; C3-N4-C5-Br6 -109°	0.00
2	F1-C2-C3-N4 2°; C3-N4-C5-Br6 -110°	8.54
3	F1-C2-C3-N4 -1°; C3-N4-C5-Br6 -178°	20.49

FC/C=N\CBr:

conformer	shape	energy above the lowest (kJ/mol)
1	F1-C2-C3-N4 156°; C3-N4-C5-Br6 65°	0.00
2	F1-C2-C3-N4 -71°; C3-N4-C5-Br6 -88°	9.77
3	F1-C2-C3-N4 7°; C3-N4-C5-Br6 172°	12.35

FC/C=N\CCc1ccccc1:

conformer	shape	energy above the lowest (kJ/mol)
1	F1-C2-C3-N4 166°; C3-N4-C5-C6 103°; N4-C5-C6-C7 -69°; C5-C6-C7-C8 -85°	0.00
2	F1-C2-C3-N4 179°; C3-N4-C5-C6 168°; N4-C5-C6-C7 179°; C5-C6-C7-C8 -89°	7.87
3	F1-C2-C3-N4 -178°; C3-N4-C5-C6 -167°; N4-C5-C6-C7 180°; C5-C6-C7-C8 -82°	8.03
4	F1-C2-C3-N4 57°; C3-N4-C5-C6 -105°; N4-C5-C6-C7 -178°; C5-C6-C7-C8 94°	11.73

FC/C=N\CF:

conformer	shape	energy above the lowest (kJ/mol)
1	F1-C2-C3-N4 -180°; C3-N4-C5-F6 0°	0.00
2	F1-C2-C3-N4 0°; C3-N4-C5-F6 -180°	13.28
3	F1-C2-C3-N4 -55°; C3-N4-C5-F6 -22°	17.01

FC/N=C/CC(F)(F)F:

conformer	shape	energy above the lowest (kJ/mol)
1	F1-C2-N3-C4 1°; N3-C4-C5-C6 -124°; C4-C5-C6-F7 -60°	0.00
2	F1-C2-N3-C4 0°; N3-C4-C5-C6 0°; C4-C5-C6-F7 180°	7.08
3	F1-C2-N3-C4 -136°; N3-C4-C5-C6 121°; C4-C5-C6-F7 179°	14.08

FC/N=C\CC(F)(F)F:

conformer	shape	energy above the lowest (kJ/mol)
1	F1-C2-N3-C4 1°; N3-C4-C5-C6 180°; C4-C5-C6-F7 -60°	0.00
2	F1-C2-N3-C4 179°; N3-C4-C5-C6 -179°; C4-C5-C6-F7 -180°	8.36